**Conformers, calculated (gas phase, atoms numbered as in the SMILES, hydrogens last, from a machine-learned potential, ±0.004 eV)**

O=C[C@@H]1C[C@H](C(=O)O)CCC1=O:

conformer: shape, relative energy (eV)
1: O1-C2-C3-C4 -4°; C4-C5-C6-O7 -108°; C5-C6-O8-H18 -178°, 0.000
2: O1-C2-C3-C4 -3°; C4-C5-C6-O7 -112°; C5-C6-O8-H18 -175°, 0.011
3: O1-C2-C3-C4 -6°; C4-C5-C6-O7 -21°; C5-C6-O8-H18 178°, 0.014
4: O1-C2-C3-C4 -109°; C4-C5-C6-O7 -18°; C5-C6-O8-H18 178°, 0.024
5: O1-C2-C3-C4 -107°; C4-C5-C6-O7 -107°; C5-C6-O8-H18 -178°, 0.029

O=C[C@@H]1C[C@H](C2CC2)CCC1=O:

1: O1-C2-C3-C4 -5°; C4-C5-C6-C7 83°, 0.000
2: O1-C2-C3-C4 -5°; C4-C5-C6-C7 -37°, 0.069
3: O1-C2-C3-C4 -107°; C4-C5-C6-C7 -154°, 0.089
4: O1-C2-C3-C4 -106°; C4-C5-C6-C7 -44°, 0.094
5: O1-C2-C3-C4 2°; C4-C5-C6-C7 84°, 0.125

O=C[C@@H]1C[C@@H](CO)CCC1=O:

1: O1-C2-C3-C4 1°; C4-C5-C6-O7 62°; C5-C6-O7-H19 -178°, 0.000
2: O1-C2-C3-C4 0°; C4-C5-C6-O7 -177°; C5-C6-O7-H19 70°, 0.001
3: O1-C2-C3-C4 -2°; C4-C5-C6-O7 -177°; C5-C6-O7-H19 177°, 0.003
4: O1-C2-C3-C4 115°; C4-C5-C6-O7 -59°; C5-C6-O7-H19 -71°, 0.028

O=C[C@@H]1C[C@H](CO)CCC1=O:

1: O1-C2-C3-C4 -4°; C4-C5-C6-O7 57°; C5-C6-O7-H19 -83°; hydrogen bond O7-H···O1 2.05 Å, 0.000
2: O1-C2-C3-C4 -5°; C4-C5-C6-O7 176°; C5-C6-O7-H19 180°, 0.020
3: O1-C2-C3-C4 -2°; C4-C5-C6-O7 63°; C5-C6-O7-H19 -176°, 0.035
4: O1-C2-C3-C4 -7°; C4-C5-C6-O7 -63°; C5-C6-O7-H19 176°, 0.047
5: O1-C2-C3-C4 -4°; C4-C5-C6-O7 175°; C5-C6-O7-H19 77°, 0.050